# Vibrations (computed, isolated molecules, harmonic)

## CNc1cnc(S[C@@H]2C[C@@]2(Cl)C(=O)O)c2c1S[C@H](S(N)(=O)=O)C2, C12H14ClN3O4S3

Vibrational wavenumbers, cm⁻¹: 15, 35, 43, 51, 61, 74, 88, 100, 130, 143, 152, 158, 174, 199, 211, 217, 235, 241, 262, 280, 282, 313, 330, 368, 370, 390, 416, 428, 447, 466, 480, 492, 509, 516, 557, 564, 596, 606, 612, 664, 695, 705, 715, 725, 743, 761, 792, 853, 871, 892, 904, 907, 940, 973, 982, 1002, 1008, 1028, 1075, 1083, 1109, 1115, 1150, 1158, 1164, 1166, 1186, 1198, 1210, 1226, 1256, 1280, 1284, 1290, 1324, 1368, 1378, 1405, 1412, 1466, 1476, 1478, 1484, 1500, 1505, 1521, 1541, 1585, 1605, 1635, 1839, 3009, 3044, 3092, 3093, 3111, 3148, 3152, 3157, 3193, 3228, 3251, 3550, 3598, 3670
Zero-point energy: 7.286 eV
Entropy at 298.15 K (vibrations below 60 cm^-1 counted as 60): 666.7 J/(mol K)
Rotational constants (GHz): 0.316, 0.128, 0.104

## CNc1cnc(S[C@@H]2C[C@]2(Cl)C(=O)O)c2c1S[C@@H](S(N)(=O)=O)C2, C12H14ClN3O4S3

Vibrational wavenumbers, cm⁻¹: 15, 37, 41, 50, 56, 67, 82, 111, 130, 152, 158, 163, 175, 197, 212, 224, 236, 242, 256, 263, 277, 302, 337, 358, 369, 383, 420, 428, 444, 468, 474, 486, 502, 524, 575, 577, 582, 610, 617, 663, 694, 706, 714, 719, 749, 762, 793, 844, 852, 880, 899, 905, 942, 965, 980, 1003, 1004, 1026, 1078, 1083, 1097, 1114, 1143, 1148, 1157, 1165, 1186, 1196, 1211, 1218, 1236, 1281, 1288, 1319, 1325, 1362, 1363, 1408, 1413, 1450, 1466, 1477, 1479, 1484, 1500, 1520, 1540, 1588, 1602, 1632, 1830, 3008, 3048, 3091, 3102, 3109, 3149, 3150, 3171, 3198, 3251, 3302, 3545, 3587, 3662
Zero-point energy: 7.279 eV
Entropy at 298.15 K (vibrations below 60 cm^-1 counted as 60): 667.9 J/(mol K)
Rotational constants (GHz): 0.326, 0.115, 0.097